**Heats of reaction (calculated, gas phase, 298.15 K, from a machine-learned potential, ±0.6 kcal/mol)**

| reaction | type | ΔH (kcal/mol) |
| --- | --- | --- |
| CSC(C)(C)CC=O + hydrogen peroxide (OO) ⇌ CS(=O)C(C)(C)CC=O + water (O) | oxidation of the sulfur atom with hydrogen peroxide | -52.5 |
| CSC(C)(C)CC=O + hydrogen ([H][H]) ⇌ CSC(C)(C)CCO | hydrogenation of the C=O bond | -16.7 |
| CSC(C)(C)CC=O + methane (C) ⇌ acetaldehyde (CC=O) + CSC(C)(C)C | exchange of groups with methane | 1.6 |
| CSC(C)(C)CC=O + chlorine (ClCl) ⇌ CC(C)(CC=O)SCCl + hydrogen chloride (Cl) | chlorination of a saturated carbon | -26.4 |
| CSC(C)(C)CC=O + hydrogen cyanide (C#N) ⇌ CSC(C)(C)CC(O)C#N | addition of hydrogen cyanide to the carbonyl group | -14.3 |
| CSC(C)(C)CC=O + water (O) ⇌ CSC(C)(C)CC(O)O | hydration of the carbonyl group | -7.4 |
| CSC(C)(C)CC=O + methylamine (CN) ⇌ CN=CCC(C)(C)SC + water (O) | imine formation with methylamine | -5.8 |
| CSC(C)(C)CC=O + hydroxylamine (NO) ⇌ CSC(C)(C)CC=NO + water (O) | oxime formation | -13.4 |